Computed enthalpies of isomers of C6H9F3O3 (gas phase, 298.15 K, machine-learned potential, ±0.9 kJ/mol)

| isomer | enthalpy above the lowest of these (kJ/mol) |
| --- | --- |
| CO[C@@H]1OCC[C@H]1OC(F)(F)F | 0.0 |
| CO[C@@H]1OCC[C@@H]1OC(F)(F)F | 7.3 |